## Reaction thermochemistry, computed (isolated molecules, 298.15 K, ±3 kJ/mol)

reaction,type,heat of reaction (kJ/mol)
COC(=O)NC1CCS1 + chlorine (ClCl) → COC(=O)NC1(Cl)CCS1 + hydrogen chloride (Cl),chlorination of a saturated carbon,-117.2
COC(=O)NC1CCS1 + water (O) → methanol (CO) + O=C(O)NC1CCS1,hydrolysis of the C(=O)-O bond,18.5
COC(=O)NC1CCS1 + hydrogen peroxide (OO) → COC(=O)NC1CCS1=O + water (O),oxidation of the sulfur atom with hydrogen peroxide,-220.7
COC(=O)NC1CCS1 + water (O) → COC(=O)O + NC1CCS1,hydrolysis of the C(=O)-N bond,25.3
COC(=O)c1ccsn1 + nitric acid (O[N+](=O)[O-]) → COC(=O)c1nscc1[N+](=O)[O-] + water (O),nitration of the aromatic ring with nitric acid,-85.9
COC(=O)c1ccsn1 + chlorine (ClCl) → COC(=O)c1cc(Cl)sn1 + hydrogen chloride (Cl),chlorination of the aromatic ring,-103.0
COC(=O)c1ccsn1 + water (O) → methanol (CO) + O=C(O)c1ccsn1,hydrolysis of the C(=O)-O bond,16.1
COC(=O)c1cnns1 + chlorine (ClCl) → O=C(OCCl)c1cnns1 + hydrogen chloride (Cl),chlorination of a saturated carbon,-113.5
COC(=O)c1cnns1 + nitric acid (O[N+](=O)[O-]) → COC(=O)c1snnc1[N+](=O)[O-] + water (O),nitration of the aromatic ring with nitric acid,-72.8
COC(=O)c1cnns1 + methane (C) → methyl formate (COC=O) + Cc1cnns1,exchange of groups with methane,24.6
COC(=O)c1cnns1 + water (O) → methanol (CO) + O=C(O)c1cnns1,hydrolysis of the C(=O)-O bond,24.0
COC(=O)c1cnon1 + chlorine (ClCl) → COC(=O)c1nonc1Cl + hydrogen chloride (Cl),chlorination of the aromatic ring,-93.6
COC(=O)c1cnon1 + water (O) → methanol (CO) + O=C(O)c1cnon1,hydrolysis of the C(=O)-O bond,23.6
COC(=O)c1cnon1 + nitric acid (O[N+](=O)[O-]) → COC(=O)c1nonc1[N+](=O)[O-] + water (O),nitration of the aromatic ring with nitric acid,-57.1
COC(=O)c1cnsc1 + chlorine (ClCl) → O=C(OCCl)c1cnsc1 + hydrogen chloride (Cl),chlorination of a saturated carbon,-116.2
COC(=O)c1cnsc1 + nitric acid (O[N+](=O)[O-]) → COC(=O)c1cnsc1[N+](=O)[O-] + water (O),nitration of the aromatic ring with nitric acid,-69.5
COC(=O)c1cnsc1 + methane (C) → methyl formate (COC=O) + Cc1cnsc1,exchange of groups with methane,38.2
COC(=O)c1cnsc1 + nitric acid (O[N+](=O)[O-]) → COC(=O)c1csnc1[N+](=O)[O-] + water (O),nitration of the aromatic ring with nitric acid,-86.8
COC(=O)c1conn1 + chlorine (ClCl) → COC(=O)c1nnoc1Cl + hydrogen chloride (Cl),chlorination of the aromatic ring,-97.8
COC(=O)c1conn1 + water (O) → methanol (CO) + O=C(O)c1conn1,hydrolysis of the C(=O)-O bond,22.7
COC(=O)c1conn1 + chlorine (ClCl) → O=C(OCCl)c1conn1 + hydrogen chloride (Cl),chlorination of a saturated carbon,-114.1
COC(=O)c1conn1 + nitric acid (O[N+](=O)[O-]) → COC(=O)c1nnoc1[N+](=O)[O-] + water (O),nitration of the aromatic ring with nitric acid,-52.7
COC(=O)c1ncno1 + water (O) → methanol (CO) + O=C(O)c1ncno1,hydrolysis of the C(=O)-O bond,23.3
COC(=O)c1ncno1 + methane (C) → methyl formate (COC=O) + Cc1ncno1,exchange of groups with methane,-11.8
COC(=O)c1ncno1 + nitric acid (O[N+](=O)[O-]) → COC(=O)c1nc([N+](=O)[O-])no1 + water (O),nitration of the aromatic ring with nitric acid,-68.5
COC(=O)c1ncno1 + chlorine (ClCl) → O=C(OCCl)c1ncno1 + hydrogen chloride (Cl),chlorination of a saturated carbon,-112.0
COC(=O)c1ncsn1 + chlorine (ClCl) → O=C(OCCl)c1ncsn1 + hydrogen chloride (Cl),chlorination of a saturated carbon,-115.5
COC(=O)c1ncsn1 + chlorine (ClCl) → COC(=O)c1nsc(Cl)n1 + hydrogen chloride (Cl),chlorination of the aromatic ring,-109.3
COC(=O)c1ncsn1 + water (O) → methanol (CO) + O=C(O)c1ncsn1,hydrolysis of the C(=O)-O bond,20.1
COC(=O)c1nnco1 + chlorine (ClCl) → COC(=O)c1nnc(Cl)o1 + hydrogen chloride (Cl),chlorination of the aromatic ring,-100.8
COC(=O)c1nnco1 + nitric acid (O[N+](=O)[O-]) → COC(=O)c1nnc([N+](=O)[O-])o1 + water (O),nitration of the aromatic ring with nitric acid,-59.2
COC(=O)c1nnco1 + methane (C) → methyl formate (COC=O) + Cc1nnco1,exchange of groups with methane,-6.4
COC(=O)c1nnco1 + water (O) → methanol (CO) + O=C(O)c1nnco1,hydrolysis of the C(=O)-O bond,21.5
COC(=O)c1nnno1 + water (O) → methanol (CO) + O=C(O)c1nnno1,hydrolysis of the C(=O)-O bond,26.0
COC(=O)c1nnno1 + methane (C) → methyl formate (COC=O) + Cc1nnno1,exchange of groups with methane,-18.9
COC(=O)c1nnno1 + chlorine (ClCl) → O=C(OCCl)c1nnno1 + hydrogen chloride (Cl),chlorination of a saturated carbon,-110.0
COC(=O)c1nnon1 + water (O) → methanol (CO) + O=C(O)c1nnon1,hydrolysis of the C(=O)-O bond,25.0
COC(=O)c1nnon1 + chlorine (ClCl) → O=C(OCCl)c1nnon1 + hydrogen chloride (Cl),chlorination of a saturated carbon,-112.8
COC(=O)c1nnon1 + methane (C) → methyl formate (COC=O) + Cc1nnon1,exchange of groups with methane,-10.4
COC(=O)n1cccn1 + nitric acid (O[N+](=O)[O-]) → COC(=O)n1ccc([N+](=O)[O-])n1 + water (O),nitration of the aromatic ring with nitric acid,-104.2
COC(=O)n1cccn1 + water (O) → methanol (CO) + O=C(O)n1cccn1,hydrolysis of the C(=O)-O bond,6.4
COC(=O)n1cccn1 + chlorine (ClCl) → O=C(OCCl)n1cccn1 + hydrogen chloride (Cl),chlorination of a saturated carbon,-114.5
COC(=O)n1cccn1 + nitric acid (O[N+](=O)[O-]) → COC(=O)n1nccc1[N+](=O)[O-] + water (O),nitration of the aromatic ring with nitric acid,-68.9